**Geometry, computed (gas phase, Å, at the energy minimum)**

44
C15H24N2O3
H -2.4722 -1.7889 2.4684
C -2.0735 -0.9820 1.8442
H 0.0602 4.4530 -2.6830
H -1.4102 1.6200 1.8095
H -1.7748 0.5484 -0.5360
H -3.5367 0.2057 2.6118
H 2.8447 2.5574 -1.1605
H 2.1768 1.2449 -3.7210
O -2.3361 1.3755 1.6747
C -0.5434 -1.0176 1.7888
O -0.2363 2.0354 -1.9989
O 0.4630 1.5634 0.9289
C -1.5223 -0.5056 -0.4031
H -4.0696 -1.2672 -0.8553
C 2.0908 1.8729 -1.5419
C 2.2669 -3.1176 1.3572
H 1.8182 -3.7863 0.6334
H 1.8131 4.2165 -2.9412
H 2.2875 -1.1904 -2.0503
H -0.3434 -2.6255 3.1928
H -4.1090 0.1300 0.2346
C -3.8545 -0.9344 0.1595
H 3.3461 -3.0729 1.3911
H -4.4927 -1.5016 0.8382
C 0.9795 4.0682 -2.2539
N -2.4660 -1.1995 0.4664
H 0.7714 -0.3333 -2.4240
C 0.0176 -2.3853 2.1894
H 1.9979 -1.7348 2.8984
H -1.5022 -0.9809 -1.3854
C 0.8294 2.6107 -1.9211
C 1.8177 0.5857 -0.7368
H -0.3677 -3.1468 1.5075
N -2.5265 0.2343 2.5289
H 0.3859 -1.4894 -0.1133
C 1.7861 -0.2257 -2.0489
H 3.5973 0.8132 -2.7457
H 2.7047 0.3215 -0.1543
H -0.1547 -0.2632 2.4737
C 1.5130 -2.3940 2.1845
C 2.5187 0.9524 -2.7303
C 0.6642 0.5876 0.2294
H 1.2147 4.6117 -1.3377
C -0.1735 -0.6656 0.3315

Structure: C=CC[C@H]1[C@H](C(=O)[C@H]2CC[C@H]2C(C)=O)CN(C)[C@@H]1NO

44
C15H24N2O3
O -1.1277 0.8144 -2.2948
C -0.2082 0.2593 -1.7310
H 3.7026 1.3550 -2.6834
H -2.2338 -4.3069 -0.2259
H -3.0380 -1.1982 1.3975
H 4.6726 0.2496 1.0914
H -2.9068 -3.7769 1.3116
H -1.8528 -2.1838 3.0437
H -2.2925 1.1072 3.0178
C -2.3616 2.9638 2.0479
C -0.4375 -0.6280 -0.5241
C -2.6243 -3.4453 0.3133
H -3.1188 3.3784 2.6976
C -1.1322 -1.9356 -0.8899
H -0.4705 -2.6681 -1.3533
H -3.5250 -3.0898 -0.2049
C 2.1598 1.0982 -1.1445
H -0.0312 -2.4348 1.7637
C 1.2176 0.4187 -2.1664
H -2.2620 0.3574 -0.1088
O -0.0247 -1.7718 2.4770
C 3.0902 0.2223 -0.3474
C 2.8054 1.8665 -2.3372
N -1.6037 -2.4206 0.4027
H 4.3439 1.8290 0.3215
C 3.9013 0.9134 0.7145
C -1.9043 1.7235 2.2158
C 1.5721 1.5040 -3.1937
H -0.4579 1.8520 0.6729
H -1.9865 3.5978 1.2542
H 0.8191 2.2897 -3.1893
H 0.5144 -0.8508 -0.0389
C -1.9556 -1.2701 1.2442
H 3.0248 2.9193 -2.1812
H 1.6316 1.7890 -0.4839
H -1.9629 -1.7237 -1.5780
H -0.0547 0.6908 1.9499
C -0.8684 1.0887 1.3401
H 3.2361 1.1990 1.5312
N -1.3951 -1.4009 2.5830
C -1.4313 -0.0392 0.4807
H 1.7524 1.1859 -4.2164
H 1.6336 -0.5625 -2.4093
O 3.1904 -0.9658 -0.5700

Structure: C=CC[C@H]1[C@H](C(=O)[C@H]2CC[C@@H]2C(C)=O)CN(C)[C@H]1NO

15
C2H9OPSSi
S -1.7090 -0.9770 0.0143
H -0.0662 0.9107 0.8715
P -0.3564 0.6606 -0.4923
H 0.9921 -0.7830 -1.8657
Si 2.7119 0.5310 -0.7119
H 2.7217 1.6626 -1.6591
C 1.0938 -0.4042 -0.8463
H 3.8341 -0.3734 -1.0237
C -2.8656 0.0684 0.9193
H -3.2749 0.8171 0.2432
H -3.6552 -0.5848 1.2819
H 2.8678 1.0551 0.6585
H -2.3488 0.5315 1.7577
O -1.0467 -1.8619 1.0093
H 1.1014 -1.2527 -0.1566

Structure: C[S@](=O)[P@H]C[SiH3]

20
C6H9FNO2P
H -0.4188 0.3319 1.8587
N -1.5203 -1.3803 -0.2143
C -0.2109 1.2775 1.3559
P 1.0874 1.1400 0.0640
H 1.1786 -0.5620 -1.6479
H -0.8792 -0.1665 -2.7890
H 2.7898 0.8734 1.7212
F -1.0185 1.5830 -1.8433
O 0.5149 -2.2389 0.4037
H 3.1428 -0.1242 0.3136
H -2.0856 -2.0091 0.3339
C -2.0522 -0.3885 -1.0123
H -1.1286 1.6760 0.9243
C -0.8706 0.2223 -1.7697
C 2.3512 0.1920 0.9918
H 1.9511 -0.6824 1.5009
C -0.1312 -1.4138 -0.1909
C 0.3685 -0.2372 -0.9971
H 0.1411 1.9918 2.0998
O -3.2096 -0.0848 -1.1033

Structure: CP(C)[C@H]1C(=O)NC(=O)[C@H]1F

20
C6H9FNO2P
H 2.4197 0.5315 -0.0835
C 1.4880 -0.4776 -1.7777
H -2.1339 -0.2891 1.4241
H -1.2567 2.6466 0.1396
H -0.2672 -1.2674 -2.6332
C 1.9173 -0.4075 -0.3075
C -1.5015 0.2952 2.0901
N 0.2237 -1.0296 -1.7859
C -0.7784 1.7304 -0.2051
P -0.0012 0.9271 1.2539
H -0.0226 2.0124 -0.9384
H 0.8188 -1.3487 1.3021
H -2.0575 1.1536 2.4672
O -1.3825 -1.7762 -0.3245
C 0.6410 -0.6550 0.4817
O 2.1296 -0.1456 -2.7374
H -1.2123 -0.3182 2.9423
C -0.3162 -1.2517 -0.5241
H -1.5325 1.1025 -0.6812
F 2.8243 -1.4327 -0.1024

Structure: CP(C)[C@H]1C(=O)NC(=O)[C@@H]1F

26
C9H13NO3
H -0.2935 1.7944 4.1590
H 1.1149 2.7033 3.5390
H 1.6133 0.8072 -1.7713
H 0.1288 2.1360 -0.7779
C 0.6369 -1.7207 -2.1827
C 0.5743 0.7944 -2.1135
H 1.6262 -1.7721 -1.7274
N -1.1349 0.1129 0.4800
H -1.6925 0.7022 -0.1160
C 0.0680 1.5821 2.0564
O 0.8586 -0.9489 0.5315
H -1.2382 -4.8606 -1.4674
C -0.7048 -3.9679 -1.6788
H -1.1303 -0.4961 -1.9795
C -0.0828 -2.9628 -1.9133
O 0.4853 2.2403 1.1279
H -1.9316 0.8669 2.2443
C 0.5451 1.7833 3.4631
O -0.1185 1.9496 -1.6938
H 1.1795 0.9371 3.7305
H 0.7680 -1.6059 -3.2599
C -0.0958 -0.4999 -1.6316
C -0.0688 -0.4987 -0.1180
H -0.6997 -0.3733 2.4470
C -0.9820 0.4961 1.8554
H 0.5745 0.8014 -3.2030

Structure: C#CC[C@H](CO)C(=O)NCC(C)=O